**Conformers of C(=N/c1ccccc1)/[C@H]1CCCN1, computed (isolated molecules, atoms numbered as in the SMILES, hydrogens last, from a machine-learned potential, ±0.4 kJ/mol)**

conformer,shape,ΔE (kJ/mol)
1,C1-N2-C3-C4 114°; N2-C1-C9-C10 108°,0.0
2,C1-N2-C3-C4 -74°; N2-C1-C9-C10 107°,0.0
3,C1-N2-C3-C4 -67°; N2-C1-C9-C10 112°,4.6
4,C1-N2-C3-C4 104°; N2-C1-C9-C10 101°,6.3
5,C1-N2-C3-C4 97°; N2-C1-C9-C10 98°,6.5